Isomers of C7H12N2O2, computed (gas phase, 298.15 K, ±0.009 eV):

| isomer | relative enthalpy (eV) |
| --- | --- |
| NCC/C=C\C(=O)CC(N)=O | 0.112 |
| NCC/C=C/C(=O)CC(N)=O | 0.000 |